Calculated reaction energies (isolated molecules, 298.15 K, ±3 kJ/mol):

reaction: reaction enthalpy (kJ/mol) | ΔG (kJ/mol) | log10 K
CC(=O)NC1C=CC=C1 + hydrogen bromide, Br → CC(=O)NC1C=CCC1Br: -67.1 | -19.9 | 3.5
CC(=O)NC1C=CC=C1 + methane, C → ethane, CC + O=CNC1C=CC=C1: 37.0 | 36.4 | -6.4
CC(C)(C)C1C=CC=C1 + water, O → CC(C)(C)C1C=CCC1O: -25.0 | 24.2 | -4.2
CC(C)(C)C1C=CC=C1 + water, O → CC(C)(C)C1C=CC(O)C1: -24.9 | 22.3 | -3.9
CC1C=CC=C1 + ethylene, C=C → CC1C2C=CC1CC2: -106.9 | -48.7 | 8.5
CC1C=CC=C1 + hydrogen, [H][H] → CC1C=CCC1: -103.5 | -67.4 | 11.8